Calculated positions (Å), a relaxed molecule. Atoms in no particular order

atom  x (Å)   y (Å)   z (Å)
C1    -0.136  -0.721  2.018
C2    -1.397  -0.286  -2.446
C3    -0.130  -0.694  4.166
C4    1.064   2.199   -2.696
H5    1.120   0.604   -4.316
H6    1.240   -2.056  1.046
H7    0.435   1.678   -0.572
S8    -2.036  -0.827  -0.832
H9    1.771   -0.596  3.084
C10   -0.053  0.393   -2.381
H11   -0.895  0.021   4.464
H12   -1.380  -1.146  -3.115
C13   0.456   1.138   -3.638
H14   -0.102  -2.613  3.105
S15   -0.693  -2.238  -0.249
H16   -1.731  -1.910  3.104
H17   0.333   -1.111  5.058
H18   2.092   1.950   -2.438
H19   -0.910  -0.006  1.735
C20   -0.668  -1.679  3.104
H21   -0.380  1.550   -4.206
H22   0.703   -0.322  -2.049
H23   1.016   3.241   -3.002
C24   0.798   -0.101  3.084
H25   -0.851  2.279   -1.635
H26   0.972   -0.543  0.170
C27   0.488   -1.308  0.778
C28   0.085   1.719   -1.602
H29   0.947   0.977   3.066
H30   -2.161  0.410   -2.805

Bonds of each atom but hydrogen, with their lengths:
C1: H19 1.091, C20 1.543, C24 1.547, C27 1.507
C2: S8 1.818, C10 1.507, H12 1.090, H30 1.094
C3: H11 1.089, H17 1.088, C20 1.545, C24 1.544
C4: C13 1.544, H18 1.089, H23 1.087, C28 1.545
S8: C2 1.818, S15 2.033
C10: C2 1.507, C13 1.547, H22 1.092, C28 1.544
C13: C4 1.544, H5 1.089, C10 1.547, H21 1.091
S15: S8 2.033, C27 1.821
C20: C1 1.543, C3 1.545, H14 1.092, H16 1.088
C24: C1 1.547, C3 1.544, H9 1.092, H29 1.088
C27: C1 1.507, H6 1.094, S15 1.821, H26 1.090
C28: C4 1.545, H7 1.089, C10 1.544, H25 1.091

SMILES: C1CC(CSSCC2CCC2)C1

Atoms in the order of the SMILES: C4, C28, C10, C2, S8, S15, C27, C1, C24, C3, C20, C13